Bonds broken and formed, calculated (gas phase, 298.15 K, bond dissociation enthalpies in kcal/mol, ±0.6 kcal/mol)

COP(=O)(OC)OCC(=O)OCS(C)(=O)=O + C → CC + COP(=O)(O)OCC(=O)OCS(C)(=O)=O
Broken: C-O in COP(=O)(OC)OCC(=O)OCS(C)(=O)=O 94.0, C-H in C 104.7
Formed: C-C in CC 90.0, O-H in COP(=O)(O)OCC(=O)OCS(C)(=O)=O 123.9
ΔH = 198.7 - 213.9 = -15.2 kcal/mol

C#CCN(C)C(C)=O + [H][H] → CC=O + C#CCNC
Broken: C-N in C#CCN(C)C(C)=O 91.0, H-H in [H][H] 104.1
Formed: C-H in CC=O 89.1, N-H in C#CCNC 96.1
ΔH = 195.1 - 185.2 = 9.9 kcal/mol